Computed reaction energies (gas phase, 298.15 K, ±0.02 eV):

{"reaction": "N#CCC1OC1F + C ⇌ C#N + CCC1OC1F", "type": "exchange of groups with methane", "delta_h_ev": 0.290, "gibbs_energy_of_reaction_ev": 0.273, "log10_k": -4.6}
{"reaction": "N#CCC1OC1F + O ⇌ N#CCC(O)C(O)F", "type": "opening of the epoxide with water", "delta_h_ev": -1.239, "gibbs_energy_of_reaction_ev": -0.763, "log10_k": 12.9}
{"reaction": "N#CCC1OC1F + ClCl ⇌ N#CCC1OC1(F)Cl + Cl", "type": "chlorination of a saturated carbon", "delta_h_ev": -1.195, "gibbs_energy_of_reaction_ev": -1.164, "log10_k": 19.7}
{"reaction": "N#CCC1OC1F + ClCl ⇌ N#CC(Cl)C1OC1F + Cl", "type": "chlorination of a saturated carbon", "delta_h_ev": -0.952, "gibbs_energy_of_reaction_ev": -0.929, "log10_k": 15.7}
{"reaction": "NC(=O)C1OC1C1CC1 + O ⇌ N + O=C(O)C1OC1C1CC1", "type": "hydrolysis of the C(=O)-N bond", "delta_h_ev": 0.200, "gibbs_energy_of_reaction_ev": 0.213, "log10_k": -3.6}
{"reaction": "NC(=O)C1OC1C1CC1 + ClCl ⇌ NC(=O)C1OC1C1CC1Cl + Cl", "type": "chlorination of a saturated carbon", "delta_h_ev": -1.202, "gibbs_energy_of_reaction_ev": -1.183, "log10_k": 20.0}
{"reaction": "NC(=O)C1OC1C1CC1 + C ⇌ CC1OC1C1CC1 + NC=O", "type": "exchange of groups with methane", "delta_h_ev": 0.365, "gibbs_energy_of_reaction_ev": 0.260, "log10_k": -4.4}
{"reaction": "NC(=O)C1OC1C1CC1 + [H][H] ⇌ CCCC1OC1C(N)=O", "type": "opening of the three-membered ring with hydrogen", "delta_h_ev": -1.538, "gibbs_energy_of_reaction_ev": -1.208, "log10_k": 20.4}
{"reaction": "NC(=O)C1OC1CCl + O ⇌ NC(=O)C1OC1CO + Cl", "type": "exchange of chlorine for hydroxyl", "delta_h_ev": 0.166, "gibbs_energy_of_reaction_ev": 0.205, "log10_k": -3.5}
{"reaction": "NC(=O)C1OC1CCl + ClCl ⇌ NC(=O)C1OC1C(Cl)Cl + Cl", "type": "chlorination of a saturated carbon", "delta_h_ev": -1.113, "gibbs_energy_of_reaction_ev": -1.085, "log10_k": 18.3}
{"reaction": "NC(=O)C1OC1CCl + C ⇌ CC1OC1CCl + NC=O", "type": "exchange of groups with methane", "delta_h_ev": 0.312, "gibbs_energy_of_reaction_ev": 0.202, "log10_k": -3.4}
{"reaction": "NC(=O)C1OC1CCl + O ⇌ NC(=O)C(O)C(O)CCl", "type": "opening of the epoxide with water", "delta_h_ev": -1.161, "gibbs_energy_of_reaction_ev": -0.662, "log10_k": 11.2}